**Calculated bond dissociation enthalpies (isolated molecules, 298.15 K, ±0.5 kcal/mol)**

CSC(C)C[N+](=O)[O-]

| bond | radicals formed | bond dissociation enthalpy (kcal/mol) |
| --- | --- | --- |
| C-H | [CH2]C(C[N+](=O)[O-])SC + hydrogen atom, [H] | 101.6 |
| C-H | CSC(C)[CH][N+](=O)[O-] + hydrogen atom, [H] | 95.1 |
| C-H | [CH2]SC(C)C[N+](=O)[O-] + hydrogen atom, [H] | 93.8 |
| C-H | CS[C](C)C[N+](=O)[O-] + hydrogen atom, [H] | 90.5 |
| C-C | C[CH]SC + [CH2][N+](=O)[O-] | 83.1 |
| C-C | CS[CH]C[N+](=O)[O-] + methyl radical, [CH3] | 82.0 |
| C-S | methyl radical, [CH3] + CC([S])C[N+](=O)[O-] | 74.6 |
| C-S | C[S] + C[CH]C[N+](=O)[O-] | 71.4 |
| C-N | [CH2]C(C)SC + O=[N+][O-] | 60.6 |

CN(C)C1CC(=O)OC1=O

| bond | radicals formed | bond dissociation enthalpy (kcal/mol) |
| --- | --- | --- |
| C-H | CN(C)C1[CH]C(=O)OC1=O + hydrogen atom, [H] | 95.4 |
| C-H | [CH2]N(C)C1CC(=O)OC1=O + hydrogen atom, [H] | 94.1 |
| C-N | methyl radical, [CH3] + C[N]C1CC(=O)OC1=O | 78.6 |
| C-H | CN(C)[C]1CC(=O)OC1=O + hydrogen atom, [H] | 77.8 |
| C-N | C[N]C + O=C1[CH]CC(=O)O1 | 72.7 |